**Computed electron affinities of radicals (gas phase, 298.15 K, ±0.6 kcal/mol)**

radical: anion | electron affinity (kcal/mol)
- O=C([N]c1nccnn1)c1cccnc1: O=C([N-]c1nccnn1)c1cccnc1 | 84.8
- O=C([N]c1ncco1)C1CCOCC1: O=C([N-]c1ncco1)C1CCOCC1 | 68.1
- O=C(Nc1ncco1)[C]1CCOCC1: O=C(Nc1ncco1)[C-]1CCOCC1 | 46.5
- O=C([N]c1ncncc1F)c1nnnc2c1CCC2: O=C([N-]c1ncncc1F)c1nnnc2c1CCC2 | 87.7
- O=C([N]c1ncno1)Nc1ccccc1NCc1ccon1: O=C([N-]c1ncno1)Nc1ccccc1NCc1ccon1 | 89.3
- O=C([N]c1ccccc1NCc1ccon1)Nc1ncno1: O=C([N-]c1ccccc1NCc1ccon1)Nc1ncno1 | 71.0
- O=C(Nc1ncno1)Nc1ccccc1[N]Cc1ccon1: O=C(Nc1ncno1)Nc1ccccc1[N-]Cc1ccon1 | 54.3
- O=C([N]c1ncon1)C(F)(CO)Cc1cnncn1: O=C([N-]c1ncon1)C(F)(CO)Cc1cnncn1 | 91.3
- O=C([N]c1ncon1)Nc1nnco1: O=C([N-]c1ncon1)Nc1nnco1 | 89.7
- O=C([N]c1nnco1)Nc1ncon1: O=C([N-]c1nnco1)Nc1ncon1 | 87.8
- O=C([N]c1nn[nH]n1)c1nccc2nncnc12: O=C([N-]c1nn[nH]n1)c1nccc2nncnc12 | 83.8
- O=C(NC1=N[N]N=N1)c1nccc2nncnc12: O=C(Nc1nn[n-]n1)c1nccc2nncnc12 | 97.4
- O=C([N]c1nnc(CCc2ccncc2)o1)ONc1cscn1: O=C([N-]c1nnc(CCc2ccncc2)o1)ONc1cscn1 | 89.5
- O=C(Nc1nnc(CCc2ccncc2)o1)O[N]c1cscn1: O=C(Nc1nnc(CCc2ccncc2)o1)O[N-]c1cscn1 | 61.2
- O=C([N]c1nnc2cncnc2n1)c1ccncc1: O=C([N-]c1nnc2cncnc2n1)c1ccncc1 | 98.0
- O=C([N]c1nnn[nH]1)c1cn[nH]n1: O=C([N-]c1nnn[nH]1)c1cn[nH]n1 | 94.3
- O=C(NC1=NN=N[N]1)c1cn[nH]n1: O=C(Nc1nnn[n-]1)c1cn[nH]n1 | 89.0
- O=C([N]c1nnno1)C1CCCS1: O=C([N-]c1nnno1)C1CCCS1 | 93.7
- O=C(Nc1nnno1)[C]1CCCS1: O=C(Nc1nnno1)[C-]1CCCS1 | 51.5
- O=C([N]c1nnno1)c1[nH]cc2cnccc12: O=C([N-]c1nnno1)c1[nH]cc2cnccc12 | 98.7
- O=C(Nc1nnno1)C1=c2ccncc2=C[N]1: O=C(Nc1nnno1)c1[n-]cc2cnccc12 | 85.8